**Computed bonds broken and formed (gas phase, 298.15 K, bond dissociation enthalpies in kcal/mol, ±0.5 kcal/mol)**

Oc1cccc(C(F)(F)F)n1 + [H][H] (hydrogen) -> FC(F)F (fluoroform) + Oc1ccccn1 (2-hydroxypyridine); broken C-C in Oc1cccc(C(F)(F)F)n1 104.5, H-H in [H][H] (hydrogen) 104.1; formed C-H in FC(F)F (fluoroform) 106.6, C-H in Oc1ccccn1 (2-hydroxypyridine) 108.5; ΔH 208.6 - 215.1 = -6.5 kcal/mol

Sc1cccc(S)n1 + N (ammonia) -> NS + Sc1ccccn1 (2-mercaptopyridine); broken S-C in Sc1cccc(S)n1 85.4, N-H in N (ammonia) 107.2; formed S-N in NS 66.6, C-H in Sc1ccccn1 (2-mercaptopyridine) 107.9; ΔH 192.6 - 174.5 = 18.1 kcal/mol

c1ccc(-c2cccc(C3CC3)n2)cc1 + CCl (chloromethane) -> Cc1ccccc1 (toluene) + Clc1cccc(C2CC2)n1; broken C-C in c1ccc(-c2cccc(C3CC3)n2)cc1 115.8, C-Cl in CCl (chloromethane) 83.6; formed C-C in Cc1ccccc1 (toluene) 103.0, C-Cl in Clc1cccc(C2CC2)n1 94.9; ΔH 199.4 - 197.9 = 1.5 kcal/mol